**Conformers, calculated (isolated molecules, atoms numbered as in the SMILES, hydrogens last, from a machine-learned potential, ±0.004 eV)**

O=CCOC(=O)[C@H](O)C(=O)O

conformer: shape | ΔE (eV)
1: O1-C2-C3-O4 3°; C2-C3-O4-C5 -73°; C3-O4-C5-O6 -7°; O4-C5-C7-O8 -2°; C5-C7-O8-H16 -130°; hydrogen bond O8-H···O10 2.01 Å; hydrogen bond O11-H···O6 1.87 Å | 0.000
2: O1-C2-C3-O4 -179°; C2-C3-O4-C5 73°; C3-O4-C5-O6 6°; O4-C5-C7-O8 -161°; C5-C7-O8-H16 -14°; hydrogen bond O8-H···O6 2.07 Å; hydrogen bond O11-H···O8 1.92 Å | 0.012
3: O1-C2-C3-O4 -2°; C2-C3-O4-C5 74°; C3-O4-C5-O6 10°; O4-C5-C7-O8 -167°; C5-C7-O8-H16 -26°; hydrogen bond O8-H···O6 2.17 Å | 0.035
4: O1-C2-C3-O4 0°; C2-C3-O4-C5 -76°; C3-O4-C5-O6 -2°; O4-C5-C7-O8 -174°; C5-C7-O8-H16 -14°; hydrogen bond O8-H···O6 2.09 Å | 0.059
5: O1-C2-C3-O4 -3°; C2-C3-O4-C5 74°; C3-O4-C5-O6 20°; O4-C5-C7-O8 68°; C5-C7-O8-H16 -2°; hydrogen bond O8-H···O1 2.06 Å; hydrogen bond O11-H···O8 1.91 Å | 0.072

O=CCOC(=O)[C@H](O)C=O

1: O1-C2-C3-O4 -1°; C2-C3-O4-C5 74°; C3-O4-C5-O6 11°; O4-C5-C7-O8 -158°; C5-C7-O8-H15 -111°; hydrogen bond O8-H···O10 2.05 Å | 0.000
2: O1-C2-C3-O4 1°; C2-C3-O4-C5 -74°; C3-O4-C5-O6 -5°; O4-C5-C7-O8 -176°; C5-C7-O8-H15 -1°; hydrogen bond O8-H···O6 2.05 Å | 0.048

CC(=O)C[C@H](CO)OP(=O)(O)O

1: C1-C2-C4-C5 -112°; C2-C4-C5-C6 64°; C4-C5-C6-O7 -61°; C5-C6-O7-H21 -61°; C4-C5-O8-P9 -65°; hydrogen bond O11-H···O3 1.70 Å | 0.000
2: C1-C2-C4-C5 -174°; C2-C4-C5-C6 -176°; C4-C5-C6-O7 162°; C5-C6-O7-H21 44°; C4-C5-O8-P9 -142°; hydrogen bond O7-H···O10 1.89 Å; hydrogen bond O11-H···O3 1.78 Å | 0.024
3: C1-C2-C4-C5 -178°; C2-C4-C5-C6 -174°; C4-C5-C6-O7 59°; C5-C6-O7-H21 156°; C4-C5-O8-P9 -140°; hydrogen bond O12-H···O3 1.76 Å | 0.064
4: C1-C2-C4-C5 178°; C2-C4-C5-C6 -171°; C4-C5-C6-O7 58°; C5-C6-O7-H21 152°; C4-C5-O8-P9 -139°; hydrogen bond O12-H···O3 1.78 Å | 0.124
5: C1-C2-C4-C5 -178°; C2-C4-C5-C6 -74°; C4-C5-C6-O7 174°; C5-C6-O7-H21 -72°; C4-C5-O8-P9 -156°; hydrogen bond O12-H···O7 1.79 Å | 0.184

CC(C)(C)[C@H](O)COP(=O)(O)O

1: C1-C2-C5-O6 -176°; C2-C5-O6-H23 -83°; C2-C5-C7-O8 -179°; C5-C7-O8-P9 -77°; C7-O8-P9-O10 -22°; hydrogen bond O6-H···O10 2.18 Å; hydrogen bond O12-H···O6 2.05 Å | 0.000
2: C1-C2-C5-O6 -65°; C2-C5-O6-H23 -178°; C2-C5-C7-O8 72°; C5-C7-O8-P9 77°; C7-O8-P9-O10 22°; hydrogen bond O6-H···O10 2.22 Å; hydrogen bond O11-H···O6 2.09 Å | 0.017
3: C1-C2-C5-O6 57°; C2-C5-O6-H23 58°; C2-C5-C7-O8 63°; C5-C7-O8-P9 97°; C7-O8-P9-O10 42°; hydrogen bond O12-H···O6 1.82 Å | 0.100
4: C1-C2-C5-O6 -62°; C2-C5-O6-H23 -87°; C2-C5-C7-O8 53°; C5-C7-O8-P9 85°; C7-O8-P9-O10 -51°; hydrogen bond O6-H···O10 1.86 Å | 0.159
5: C1-C2-C5-O6 -60°; C2-C5-O6-H23 -176°; C2-C5-C7-O8 179°; C5-C7-O8-P9 168°; C7-O8-P9-O10 179° | 0.169